Calculated bond dissociation enthalpies of NCc1cc(C(=O)O)cc(C(F)(F)F)c1 (gas phase, 298.15 K, ±0.6 kcal/mol)

bond: radicals formed, bond dissociation enthalpy (kcal/mol)
- C-F: NCc1cc([C](F)F)cc(C(=O)O)c1 + [F], 119.3
- C-H: NCc1cc(C(=O)O)[c]c(C(F)(F)F)c1 + [H], 115.5
- C-H: NCc1[c]c(C(F)(F)F)cc(C(=O)O)c1 + [H], 114.7
- C-H: NCc1[c]c(C(=O)O)cc(C(F)(F)F)c1 + [H], 114.3
- O-H: NCc1cc(C([O])=O)cc(C(F)(F)F)c1 + [H], 110.1
- C-C: NCc1c[c]cc(C(=O)O)c1 + F[C](F)F, 110.1
- C-O: NCc1cc([C]=O)cc(C(F)(F)F)c1 + [OH], 110.0
- C-C: NCc1c[c]cc(C(F)(F)F)c1 + O=[C]O, 106.7
- N-H: [NH]Cc1cc(C(=O)O)cc(C(F)(F)F)c1 + [H], 100.2
- C-C: [CH2]N + O=C(O)c1c[c]cc(C(F)(F)F)c1, 96.9
- C-H: N[CH]c1cc(C(=O)O)cc(C(F)(F)F)c1 + [H], 79.7
- C-N: [NH2] + [CH2]c1cc(C(=O)O)cc(C(F)(F)F)c1, 74.1